# Tautomeric equilibria, calculated (gas phase, 298.15 K, from a machine-learned potential, ±0.014 eV)

tautomer A,tautomer B,ΔH (A to B) (eV),ΔG (A to B) (eV),B at equilibrium (%)
O=CCC(O)=CO,O=C(C=CO)CO,-0.476,-0.455,>99
O=CCC(=O)CO,O=C(C=CO)CO,-0.209,-0.152,>99
O=CC(O)C=CO,O=C(C=CO)CO,-0.544,-0.536,>99
OC=CC(O)=CO,O=C(C=CO)CO,-0.792,-0.753,>99